Calculated isomers (gas phase, 298.15 K, from a machine-learned potential, ±0.2 kcal/mol):

C13H14O2

isomer,relative enthalpy (kcal/mol)
C=C[C@H](O/C=C/C=O)c1ccc(C)cc1,0.0
C=C[C@H](O/C=C\C=O)c1ccc(C)cc1,2.9

C14H25FN2O3S

isomer,relative enthalpy (kcal/mol)
C[C@H]1C[C@H]2CCS[C@H](C(=O)OCCCO)C[C@@]2(F)NCN1,0.0
C[C@H]1C[C@H]2CCS[C@H](C(=O)OCCCO)C[C@]2(F)NCN1,0.4
C[C@H]1C[C@H]2CCS[C@@H](C(=O)OCCCO)C[C@]2(F)NCN1,2.4
C[C@H]1C[C@@H]2CCS[C@H](C(=O)OCCCO)C[C@]2(F)NCN1,4.3

C9H9NO

isomer,relative enthalpy (kcal/mol)
C#C[C@H]1C[C@H](C#N)CCC1=O,0.0
C#C[C@H]1C[C@@H](C#N)CCC1=O,1.6

C13H20N4S2

isomer,relative enthalpy (kcal/mol)
NCc1ncc(CCC[C@@]23SCC[C@@H]2CCS3)nn1,0.0
NCc1ncc(CCC[C@@]23SCC[C@H]2CCS3)nn1,8.2

C11H9NS

isomer,relative enthalpy (kcal/mol)
N#Cc1ccc(/C=C/C=C/S)cc1,0.0
N#Cc1ccc(/C=C/C=C\S)cc1,0.1
N#Cc1ccc(/C=C\C=C\S)cc1,2.3
N#Cc1ccc(/C=C\C=C/S)cc1,2.3

C11H18O

isomer,relative enthalpy (kcal/mol)
C=C(C)[C@H]1CC[C@@H](C(C)C)C1=O,0.0
C=C(C)[C@H]1CC[C@H](C(C)C)C1=O,0.0

C15H27NO3

isomer,relative enthalpy (kcal/mol)
CCO[C@H]1CCC[C@H]2OCC[C@H]3CON(C(C)C)[C@]321,0.0
CCO[C@H]1CCC[C@H]2OCC[C@H]3CON(C(C)C)[C@@]321,0.2
CCO[C@H]1CCC[C@@H]2OCC[C@H]3CON(C(C)C)[C@]312,10.9
CCO[C@H]1CCC[C@H]2OCC[C@@H]3CON(C(C)C)[C@]321,14.1

C3H4ClNO2

isomer,relative enthalpy (kcal/mol)
O=[N+]([O-])C/C=C\Cl,0.0
O=[N+]([O-])C/C=C/Cl,0.4